## Calculated conformers (gas phase, atoms numbered as in the SMILES, hydrogens last, from a machine-learned potential, ±0.1 kcal/mol)

### COCCOCOCNC(C)=O

conformer: shape | ΔE (kcal/mol)
- 1: C1-O2-C3-C4 177°; O2-C3-C4-O5 -69°; C3-C4-O5-C6 170°; C4-O5-C6-O7 -69°; O5-C6-O7-C8 -62°; hydrogen bond N9-H···O2 2.11 Å | 0.00
- 2: C1-O2-C3-C4 -176°; O2-C3-C4-O5 70°; C3-C4-O5-C6 -98°; C4-O5-C6-O7 -71°; O5-C6-O7-C8 -61° | 3.94
- 3: C1-O2-C3-C4 -180°; O2-C3-C4-O5 -79°; C3-C4-O5-C6 80°; C4-O5-C6-O7 -172°; O5-C6-O7-C8 69° | 4.47
- 4: C1-O2-C3-C4 178°; O2-C3-C4-O5 178°; C3-C4-O5-C6 -94°; C4-O5-C6-O7 -72°; O5-C6-O7-C8 -60° | 6.22
- 5: C1-O2-C3-C4 -175°; O2-C3-C4-O5 70°; C3-C4-O5-C6 -90°; C4-O5-C6-O7 144°; O5-C6-O7-C8 -73°; hydrogen bond N9-H···O5 2.28 Å | 6.74

### COCCOCOC[S@@](C)=O

- 1: C1-O2-C3-C4 -176°; O2-C3-C4-O5 72°; C3-C4-O5-C6 -172°; C4-O5-C6-O7 -68°; O5-C6-O7-C8 -71° | 0.00
- 2: C1-O2-C3-C4 -178°; O2-C3-C4-O5 69°; C3-C4-O5-C6 -98°; C4-O5-C6-O7 -72°; O5-C6-O7-C8 -58° | 0.89
- 3: C1-O2-C3-C4 179°; O2-C3-C4-O5 180°; C3-C4-O5-C6 -92°; C4-O5-C6-O7 -73°; O5-C6-O7-C8 -62° | 1.45
- 4: C1-O2-C3-C4 -176°; O2-C3-C4-O5 58°; C3-C4-O5-C6 68°; C4-O5-C6-O7 -79°; O5-C6-O7-C8 -61° | 1.54
- 5: C1-O2-C3-C4 176°; O2-C3-C4-O5 -70°; C3-C4-O5-C6 174°; C4-O5-C6-O7 68°; O5-C6-O7-C8 66° | 1.60

### COCCOCOC[N+](=O)[O-]

- 1: C1-O2-C3-C4 -176°; O2-C3-C4-O5 69°; C3-C4-O5-C6 -94°; C4-O5-C6-O7 -75°; O5-C6-O7-C8 -65° | 0.00
- 2: C1-O2-C3-C4 -176°; O2-C3-C4-O5 71°; C3-C4-O5-C6 172°; C4-O5-C6-O7 -77°; O5-C6-O7-C8 -63° | 0.33
- 3: C1-O2-C3-C4 76°; O2-C3-C4-O5 66°; C3-C4-O5-C6 -128°; C4-O5-C6-O7 67°; O5-C6-O7-C8 65° | 0.39
- 4: C1-O2-C3-C4 -180°; O2-C3-C4-O5 -66°; C3-C4-O5-C6 -85°; C4-O5-C6-O7 -77°; O5-C6-O7-C8 -61° | 1.92
- 5: C1-O2-C3-C4 60°; O2-C3-C4-O5 46°; C3-C4-O5-C6 70°; C4-O5-C6-O7 77°; O5-C6-O7-C8 63° | 2.60

### COCCOCOCc1ccc(F)cc1

- 1: C1-O2-C3-C4 177°; O2-C3-C4-O5 -61°; C3-C4-O5-C6 -73°; C4-O5-C6-O7 79°; O5-C6-O7-C8 60° | 0.00
- 2: C1-O2-C3-C4 177°; O2-C3-C4-O5 -73°; C3-C4-O5-C6 -180°; C4-O5-C6-O7 -69°; O5-C6-O7-C8 -68° | 0.17
- 3: C1-O2-C3-C4 -176°; O2-C3-C4-O5 69°; C3-C4-O5-C6 -98°; C4-O5-C6-O7 -70°; O5-C6-O7-C8 -66° | 0.34
- 4: C1-O2-C3-C4 -96°; O2-C3-C4-O5 69°; C3-C4-O5-C6 -166°; C4-O5-C6-O7 64°; O5-C6-O7-C8 60° | 0.64
- 5: C1-O2-C3-C4 -69°; O2-C3-C4-O5 -68°; C3-C4-O5-C6 83°; C4-O5-C6-O7 62°; O5-C6-O7-C8 62° | 0.74